Enthalpies of isomers of C11H12N2O (computed, gas phase, 298.15 K, machine-learned potential, ±0.6 kcal/mol):

| isomer | ΔH relative to the lowest isomer listed (kcal/mol) |
| --- | --- |
| C#CCC(=O)N(C)Cc1ccncc1 | 60.7 |
| CC(=O)NC=C=CCc1ccncc1 | 49.4 |
| NC(=O)[C@H]1C[C@@H]1/C=C/c1ccncc1 | 35.0 |
| CC(=O)Nc1ccc2c(C)c[nH]c2c1 | 0.0 |